# Acidities (computed, gas phase, 298.15 K, ±0.5 kcal/mol)

## NC(Cc1ccc(Cl)cc1)C1CO1

| ion formed | atom | deprotonation enthalpy (kcal/mol) |
| --- | --- | --- |
| [NH-]C(Cc1ccc(Cl)cc1)C1CO1 | N | 379.4 |

## C=Cc1cccc(C(N)=O)n1

| ion formed | atom | deprotonation enthalpy (kcal/mol) |
| --- | --- | --- |
| C=Cc1cccc(C([NH-])=O)n1 | N | 360.8 |

## O=Cc1nc(C(=O)O)c[nH]1

| ion formed | atom | deprotonation enthalpy (kcal/mol) |
| --- | --- | --- |
| O=Cc1nc(C(=O)O)c[n-]1 | N | 322.0 |
| O=Cc1nc(C(=O)[O-])c[nH]1 | O | 339.1 |